Calculated conformers (isolated molecules, atoms numbered as in the SMILES, hydrogens last, ±0.4 kJ/mol)

**C=CC/N=C\CC(=O)OC**

conformer	shape	relative energy (kJ/mol)
1	C1-C2-C3-N4 -128°; C2-C3-N4-C5 110°; N4-C5-C6-C7 -70°; C5-C6-C7-O8 128°; C6-C7-O9-C10 178°	0.0
2	C1-C2-C3-N4 -128°; C2-C3-N4-C5 91°; N4-C5-C6-C7 -177°; C5-C6-C7-O8 -6°; C6-C7-O9-C10 180°	1.3
3	C1-C2-C3-N4 8°; C2-C3-N4-C5 -82°; N4-C5-C6-C7 128°; C5-C6-C7-O8 6°; C6-C7-O9-C10 -180°	1.5
4	C1-C2-C3-N4 -129°; C2-C3-N4-C5 93°; N4-C5-C6-C7 87°; C5-C6-C7-O8 -108°; C6-C7-O9-C10 -177°	2.2
5	C1-C2-C3-N4 127°; C2-C3-N4-C5 -83°; N4-C5-C6-C7 120°; C5-C6-C7-O8 13°; C6-C7-O9-C10 -179°	5.0

**C=CC/N=C/CC(C)(C)C**

conformer	shape	relative energy (kJ/mol)
1	C1-C2-C3-N4 -3°; C2-C3-N4-C5 119°; N4-C5-C6-C7 113°; C5-C6-C7-C8 -179°	0.0
2	C1-C2-C3-N4 -126°; C2-C3-N4-C5 118°; N4-C5-C6-C7 108°; C5-C6-C7-C8 60°	0.6
3	C1-C2-C3-N4 126°; C2-C3-N4-C5 -117°; N4-C5-C6-C7 -105°; C5-C6-C7-C8 64°	0.6
4	C1-C2-C3-N4 -126°; C2-C3-N4-C5 121°; N4-C5-C6-C7 -112°; C5-C6-C7-C8 -180°	1.5
5	C1-C2-C3-N4 -5°; C2-C3-N4-C5 115°; N4-C5-C6-C7 -117°; C5-C6-C7-C8 -62°	1.8

**C=CC/N=C/CC(N)=O**

conformer	shape	relative energy (kJ/mol)
1	C1-C2-C3-N4 -6°; C2-C3-N4-C5 120°; N4-C5-C6-C7 17°; C5-C6-C7-N8 -21°; C6-C7-N8-H18 178°; hydrogen bond N8-H···N4 1.97 Å	0.0
2	C1-C2-C3-N4 126°; C2-C3-N4-C5 -120°; N4-C5-C6-C7 -5°; C5-C6-C7-N8 12°; C6-C7-N8-H18 -177°; hydrogen bond N8-H···N4 1.97 Å	1.1
3	C1-C2-C3-N4 -4°; C2-C3-N4-C5 120°; N4-C5-C6-C7 -126°; C5-C6-C7-N8 129°; C6-C7-N8-H18 -10°	8.7
4	C1-C2-C3-N4 -4°; C2-C3-N4-C5 123°; N4-C5-C6-C7 128°; C5-C6-C7-N8 -125°; C6-C7-N8-H18 7°	8.9

**C=CC/N=C/CCC**

conformer	shape	relative energy (kJ/mol)
1	C1-C2-C3-N4 -4°; C2-C3-N4-C5 118°; N4-C5-C6-C7 119°; C5-C6-C7-C8 -64°	0.0
2	C1-C2-C3-N4 -4°; C2-C3-N4-C5 119°; N4-C5-C6-C7 1°; C5-C6-C7-C8 179°	0.3
3	C1-C2-C3-N4 -128°; C2-C3-N4-C5 121°; N4-C5-C6-C7 0°; C5-C6-C7-C8 179°	0.4
4	C1-C2-C3-N4 5°; C2-C3-N4-C5 -114°; N4-C5-C6-C7 123°; C5-C6-C7-C8 177°	1.3
5	C1-C2-C3-N4 128°; C2-C3-N4-C5 -118°; N4-C5-C6-C7 122°; C5-C6-C7-C8 -64°	1.4

**C=CC/N=C\CCC**

conformer	shape	relative energy (kJ/mol)
1	C1-C2-C3-N4 -7°; C2-C3-N4-C5 88°; N4-C5-C6-C7 113°; C5-C6-C7-C8 -68°	0.0
2	C1-C2-C3-N4 5°; C2-C3-N4-C5 -86°; N4-C5-C6-C7 123°; C5-C6-C7-C8 178°	0.3
3	C1-C2-C3-N4 -7°; C2-C3-N4-C5 92°; N4-C5-C6-C7 98°; C5-C6-C7-C8 179°	0.7
4	C1-C2-C3-N4 130°; C2-C3-N4-C5 -95°; N4-C5-C6-C7 132°; C5-C6-C7-C8 -66°	1.0
5	C1-C2-C3-N4 -130°; C2-C3-N4-C5 91°; N4-C5-C6-C7 113°; C5-C6-C7-C8 -68°	1.4

**C=CC/N=C/CCN**

conformer	shape	relative energy (kJ/mol)
1	C1-C2-C3-N4 3°; C2-C3-N4-C5 -120°; N4-C5-C6-C7 0°; C5-C6-C7-N8 67°; C6-C7-N8-H19 171°	0.0
2	C1-C2-C3-N4 124°; C2-C3-N4-C5 -122°; N4-C5-C6-C7 -2°; C5-C6-C7-N8 -67°; C6-C7-N8-H19 72°	0.5